Reaction energies, computed (gas phase, 298.15 K, machine-learned potential, ±0.7 kcal/mol):

| reaction | type | ΔH (kcal/mol) | Gibbs energy of reaction (kcal/mol) | log10 K |
| --- | --- | --- | --- | --- |
| CC(=O)CC(=O)CC(C)=O + C (methane) → CC(=O)CC(C)=O (acetylacetone) + CC(C)=O (acetone) | exchange of groups with methane | 2.0 | -0.9 | 0.7 |
| CC(=O)CC(=O)CC(C)=O + ClCl (chlorine) → CC(=O)CC(=O)CC(=O)CCl + Cl (hydrogen chloride) | chlorination of a saturated carbon | -24.8 | -24.3 | 17.8 |
| CC(=O)CC(=O)CC(C)C + O (water) → CC(=O)CC(O)(O)CC(C)C | hydration of the carbonyl group | -5.9 | 6.3 | -4.6 |
| CC(=O)CC(=O)CC(C)C + ClCl (chlorine) → CC(=O)CC(=O)C(Cl)C(C)C + Cl (hydrogen chloride) | chlorination of a saturated carbon | -28.0 | -27.1 | 19.9 |
| CC(=O)CC(=O)CC(F)(F)F + NO (hydroxylamine) → CC(CC(=O)CC(F)(F)F)=NO + O (water) | oxime formation | -10.6 | -8.5 | 6.2 |
| CC(=O)CC(=O)CC(F)(F)F + O (water) → CC(O)(O)CC(=O)CC(F)(F)F | hydration of the carbonyl group | -7.4 | 5.0 | -3.6 |
| CC(=O)CC(=O)CC=[N+]=[N-] + C (methane) → CC=O (acetaldehyde) + CCC(=O)CC=[N+]=[N-] | exchange of groups with methane | 8.0 | 5.7 | -4.2 |
| CC(=O)CC(=O)CC=[N+]=[N-] + C#N (hydrogen cyanide) → CC(O)(C#N)CC(=O)CC=[N+]=[N-] | addition of hydrogen cyanide to the carbonyl group | -12.7 | -0.3 | 0.2 |
| CC(=O)CC(=O)CCN + [H][H] (hydrogen) → CC(O)CC(=O)CCN | hydrogenation of the C=O bond | -15.7 | -6.4 | 4.7 |
| CC(=O)CC(=O)CCN + ClCl (chlorine) → NCCC(=O)CC(=O)CCl + Cl (hydrogen chloride) | chlorination of a saturated carbon | -25.1 | -23.9 | 17.5 |
| CC(=O)CC(=O)CCO → C=CC(=O)CC(C)=O + O (water) | loss of water | 9.8 | -2.2 | 1.6 |
| CC(=O)CC(=O)CCO + NO (hydroxylamine) → CC(CC(=O)CCO)=NO + O (water) | oxime formation | -11.3 | -10.8 | 8.0 |
| CC(=O)CC(=O)CNC(C)=O + C#N (hydrogen cyanide) → CC(=O)NCC(=O)CC(C)(O)C#N | addition of hydrogen cyanide to the carbonyl group | -13.0 | 0.0 | 0.0 |
| CC(=O)CC(=O)CNC(C)=O + C#N (hydrogen cyanide) → CC(=O)CC(O)(C#N)CNC(C)=O | addition of hydrogen cyanide to the carbonyl group | -14.0 | -1.7 | 1.3 |
| CC(=O)CC(=O)COC(C)=O + CO (methanol) → COC(C)(O)CC(=O)COC(C)=O | addition of methanol to the carbonyl group | -11.6 | 1.9 | -1.4 |
| CC(=O)CC(=O)COC(C)=O + CO (methanol) → COC(O)(COC(C)=O)CC(C)=O | addition of methanol to the carbonyl group | -11.9 | 1.0 | -0.7 |
| CC(=O)CC(=O)CP(=O)(O)O + O (water) → CC(=O)CC(O)(O)CP(=O)(O)O | hydration of the carbonyl group | -3.9 | 8.2 | -6.0 |
| CC(=O)CC(=O)CP(=O)(O)O + ClCl (chlorine) → CC(=O)C(Cl)C(=O)CP(=O)(O)O + Cl (hydrogen chloride) | chlorination of a saturated carbon | -20.4 | -20.3 | 14.9 |
| CC(=O)CC(C)C + CO (methanol) → COC(C)(O)CC(C)C | addition of methanol to the carbonyl group | -6.7 | 7.1 | -5.2 |
| CC(=O)CC(C)C + O (water) → CC(C)CC(C)(O)O | hydration of the carbonyl group | -3.4 | 8.9 | -6.6 |
| CC(=O)CC(F)F + CO (methanol) → COC(C)(O)CC(F)F | addition of methanol to the carbonyl group | -10.7 | 3.3 | -2.4 |
| CC(=O)CC(F)F + [H][H] (hydrogen) → CC(O)CC(F)F | hydrogenation of the C=O bond | -15.7 | -6.6 | 4.8 |
| CC(=O)CCC(=O)CCF + CN (methylamine) → CN=C(C)CCC(=O)CCF + O (water) | imine formation with methylamine | -0.8 | 0.5 | -0.3 |
| CC(=O)CCC(=O)CCF + C#N (hydrogen cyanide) → CC(=O)CCC(O)(C#N)CCF | addition of hydrogen cyanide to the carbonyl group | -11.2 | 0.9 | -0.6 |